Computed electron affinities of radicals (isolated molecules, 298.15 K, ±3 kJ/mol):

radical: anion; electron affinity (kJ/mol)
C#CC1=Cc2cccc(C(C)(C)C)c2[N]1: C#Cc1cc2cccc(C(C)(C)C)c2[n-]1; 270
[C]#Cc1cc2cccc(C(C)(C)C)c2[nH]1: [C-]#Cc1cc2cccc(C(C)(C)C)c2[nH]1; 300
C#CC1=Cc2cccc(C(F)(F)F)c2[N]1: C#Cc1cc2cccc(C(F)(F)F)c2[n-]1; 303
[C]#Cc1cc2cccc(C(=O)O)c2[nH]1: [C-]#Cc1cc2cccc(C(=O)O)c2[nH]1; 317
[C]#Cc1cc2cccc(C(F)(F)F)c2[nH]1: [C-]#Cc1cc2cccc(C(F)(F)F)c2[nH]1; 331
C#CC1=Cc2cccc(C(=O)O)c2[N]1: C#Cc1cc2cccc(C(=O)O)c2[n-]1; 361
C#Cc1cc2cccc(C([O])=O)c2[nH]1: C#Cc1cc2cccc(C(=O)[O-])c2[nH]1; 387